Deprotonation enthalpies (computed, gas phase, 298.15 K, ±1.8 kJ/mol)

O=C(O)CC(=O)Br:

ion formed	atom	deprotonation enthalpy (kJ/mol)
O=C(O)[CH-]C(=O)Br	C	1331
O=C([O-])CC(=O)Br	O	1373

C#CCC(C)=NO:

ion formed	atom	deprotonation enthalpy (kJ/mol)
C#CCC(C)=N[O-]	O	1508
[C-]#CCC(C)=NO	C	1571

N#CC1SC1C=NO:

ion formed	atom	deprotonation enthalpy (kJ/mol)
N#C[C-]1SC1C=NO	C	1486

COC=CCOO:

ion formed	atom	deprotonation enthalpy (kJ/mol)
COC=CCO[O-]	O	1544

O=CCCCCCBr:

ion formed	atom	deprotonation enthalpy (kJ/mol)
O=C[CH-]CCCCBr	C	1497